Bond lengths and angles, calculated (gas phase, atoms numbered as in the SMILES, hydrogens last)

**Br[C@@H]1CO[C@H](/N=N/[C@@H]2CCCCCO2)C1**

bond,length (Å)
Br1-C2,1.936
C2-C3,1.518
C3-O4,1.421
O4-C5,1.409
C5-N6,1.470
N6=N7,1.237
N7-C8,1.475
C8-C9,1.526
C9-C10,1.528
C10-C11,1.527
C11-C12,1.524
C12-C13,1.518
C13-O14,1.425
C5-C15,1.540
C15-C2,1.525
O14-C8,1.394
C2-H16,1.085
C3-H17,1.093
C3-H18,1.086
C5-H19,1.088
C8-H20,1.090
C9-H21,1.091
C9-H22,1.093
C10-H23,1.091
C10-H24,1.093
C11-H25,1.094
C11-H26,1.091
C12-H27,1.093
C12-H28,1.092
C13-H29,1.093
C13-H30,1.089
C15-H31,1.089
C15-H32,1.086

angle,value (degrees)
Br1-C2-C3,112.4
Br1-C2-C15,113.6
C3-C2-C15,102.4
C2-C3-O4,102.4
C3-O4-C5,107.5
O4-C5-N6,108.6
O4-C5-C15,107.0
N6-C5-C15,108.5
C5-N6-N7,112.1
N6-N7-C8,112.0
N7-C8-C9,107.3
N7-C8-O14,108.9
C9-C8-O14,115.8
C8-C9-C10,113.7

**Br[C@@H]1Cc2ccncc21**

bond,length (Å)
Br1-C2,1.941
C2-C3,1.569
C3-C4,1.518
C4:C5,1.380
C5:C6,1.399
C6:N7,1.341
N7:C8,1.340
C8:C9,1.382
C9-C2,1.506
C9:C4,1.386
C2-H10,1.085
C3-H11,1.087
C3-H12,1.088
C5-H13,1.080
C6-H14,1.083
C8-H15,1.082

angle,value (degrees)
Br1-C2-C3,115.2
Br1-C2-C9,115.9
C3-C2-C9,87.2
C2-C3-C4,85.8
C3-C4-C5,145.6
C3-C4-C9,93.7
C5-C4-C9,120.6
C4-C5-C6,114.3
C5-C6-N7,125.6
C6-N7-C8,119.0
N7-C8-C9,119.1
C8-C9-C2,145.6
C8-C9-C4,121.2
C2-C9-C4,93.2

**Br[C@@H]1NCCCS1**

bond,length (Å)
Br1-C2,2.070
C2-N3,1.401
N3-C4,1.460
C4-C5,1.519
C5-C6,1.520
C6-S7,1.806
S7-C2,1.780
C2-H8,1.083
N3-H9,1.010
C4-H10,1.097
C4-H11,1.088
C5-H12,1.092
C5-H13,1.090
C6-H14,1.091
C6-H15,1.088

angle,value (degrees)
Br1-C2-N3,111.4
Br1-C2-S7,109.6
N3-C2-S7,114.8
C2-N3-C4,116.8
N3-C4-C5,111.2
C4-C5-C6,111.5
C5-C6-S7,111.6
C6-S7-C2,97.8

**Br[C@@H]1NCS[C@@H]2NCC[C@H]12**

bond,length (Å)
Br1-C2,1.952
C2-N3,1.442
N3-C4,1.456
C4-S5,1.802
S5-C6,1.844
C6-N7,1.438
N7-C8,1.475
C8-C9,1.541
C9-C10,1.533
C10-C2,1.517
C10-C6,1.532
C2-H11,1.096
N3-H12,1.013
C4-H13,1.098
C4-H14,1.087
C6-H15,1.089
N7-H16,1.011
C8-H17,1.091
C8-H18,1.088
C9-H19,1.088
C9-H20,1.086
C10-H21,1.092

angle,value (degrees)
Br1-C2-N3,108.0
Br1-C2-C10,109.8
N3-C2-C10,113.1
C2-N3-C4,110.5
N3-C4-S5,110.8
C4-S5-C6,98.0
S5-C6-N7,111.1
S5-C6-C10,111.7
N7-C6-C10,101.0
C6-N7-C8,107.3
N7-C8-C9,104.5
C8-C9-C10,104.4
C9-C10-C2,116.8
C9-C10-C6,102.7